## Calculated deprotonation enthalpies (isolated molecules, 298.15 K, machine-learned potential, ±2 kJ/mol)

### N#Cc1ccc(C2C=CC(CCO)C=C2)cc1

ion formed	atom	deprotonation enthalpy (kJ/mol)
N#Cc1ccc(C2C=CC(CC[O-])C=C2)cc1	O	1509.2

### NC(=O)C1C=CC(C(F)(F)F)C=C1

ion formed	atom	deprotonation enthalpy (kJ/mol)
NC(=O)[C-]1C=CC(C(F)(F)F)C=C1	C	1428.4
[NH-]C(=O)C1C=CC(C(F)(F)F)C=C1	N	1470.8

### NC1C=CC(C(F)F)C=C1

ion formed	atom	deprotonation enthalpy (kJ/mol)
[NH-]C1C=CC(C(F)F)C=C1	N	1600.3

### NCC1C=CC(c2ccco2)C=C1

ion formed	atom	deprotonation enthalpy (kJ/mol)
[NH-]CC1C=CC(c2ccco2)C=C1	N	1628.6

### Nc1ccc(C2C=CC([SiH3])C=C2)cc1

ion formed	atom	deprotonation enthalpy (kJ/mol)
[NH-]c1ccc(C2C=CC([SiH3])C=C2)cc1	N	1524.8

### Nc1ccc(C2C=CC(c3cccs3)C=C2)cc1

ion formed	atom	deprotonation enthalpy (kJ/mol)
[NH-]c1ccc(C2C=CC(c3cccs3)C=C2)cc1	N	1523.1

### O=C(O)C1C=CC(C(=O)O)C=C1

ion formed	atom	deprotonation enthalpy (kJ/mol)
O=C([O-])C1C=CC(C(=O)O)C=C1	O	1338.9
O=C(O)[C-]1C=CC(C(=O)O)C=C1	C	1390.1